Computed positions (nm), displacements from the relaxed shape (nm), forces (kJ/mol/nm, ±9) and work on the way back, half of force times distance (kJ/mol), distorted molecules. Atoms in the order of the SMILES, hydrogens last

# C#CC[C@@H]1C=CCOO1

atom x y z dx dy dz Fx Fy Fz work
C1 -0.2155 0.2220 -0.1705 0.0032 0.0009 0.0011 -2489 502 -1324 4.5
C2 -0.1139 0.2011 -0.1119 0.0017 0.0023 0.0016 817 -311 235 -0.5
C3 0.0097 0.1669 -0.0451 0.0012 0.0001 -0.0014 210 -196 -670 -0.6
C4 0.0370 0.0171 -0.0518 -0.0019 -0.0001 -0.0007 828 -507 -103 0.7
C5 -0.0632 -0.0675 0.0230 -0.0015 -0.0024 -0.0005 1439 344 -78 1.5
C6 -0.0239 -0.1604 0.1096 -0.0029 -0.0020 0.0004 1234 562 -691 2.5
C7 0.1243 -0.1910 0.1217 -0.0005 -0.0019 -0.0007 -120 1054 -115 0.9
O8 0.1988 -0.1329 0.0110 0.0013 0.0036 -0.0018 -337 -1638 556 3.7
O9 0.1684 0.0042 0.0081 0.0015 -0.0011 -0.0014 -835 972 -18 1.1
H10 -0.3106 0.2414 -0.2228 -0.0012 -0.0010 -0.0001 1228 -207 662 0.7
H11 0.0931 0.2209 -0.0929 0.0017 -0.0006 -0.0044 -238 -206 403 1.0
H12 -0.0011 0.1934 0.0574 -0.0026 -0.0031 -0.0036 289 393 872 2.6
H13 0.0466 -0.0146 -0.1568 0.0013 -0.0011 -0.0008 -168 61 195 0.2
H14 -0.1631 -0.0429 0.0050 0.0033 0.0009 -0.0019 -1423 161 -110 2.2
H15 -0.0940 -0.2127 0.1685 -0.0029 0.0022 -0.0006 -509 -585 539 0.1
H16 0.1417 -0.2971 0.1188 -0.0013 -0.0006 0.0024 207 -374 -286 0.4
H17 0.1667 -0.1522 0.2150 0.0007 -0.0005 -0.0015 -133 -21 -66 0.0

Sum of the work: 20.9 kJ/mol. Energy above the relaxed shape: 20.9 kJ/mol

# SC/N=C/Oc1ccccc1

atom x y z dx dy dz Fx Fy Fz work
S1 -0.2545 0.2462 0.1833 -0.0002 -0.0138 -0.0004 2228 2059 -203 14.4
C2 -0.2334 0.2341 0.0057 0.0074 0.0228 -0.0037 -6028 -14962 8498 208.6
N3 -0.1421 0.1225 -0.0109 0.0032 0.0177 -0.0016 765 -5949 -1473 50.2
C4 -0.1880 -0.0148 -0.0355 0.0051 -0.0074 0.0055 -4850 12292 1116 54.8
O5 -0.1252 -0.1169 -0.0474 -0.0060 0.0013 0.0132 5912 -5240 -14 21.2
C6 0.0266 -0.1103 -0.0293 0.0085 -0.0011 0.0085 -2705 164 -5648 35.6
C7 0.0786 -0.0843 0.0937 0.0119 0.0113 0.0023 -22316 -517 2099 133.3
C8 0.1912 -0.0904 0.1050 -0.0130 0.0050 -0.0063 24420 -342 5780 177.8
C9 0.2924 -0.1136 -0.0017 0.0014 -0.0050 -0.0050 -2496 1258 10032 30.0
C10 0.2429 -0.1086 -0.1108 0.0028 0.0137 0.0145 -2313 -2991 -16619 144.2
C11 0.1022 -0.1201 -0.1484 -0.0004 0.0023 -0.0019 -2382 149 1278 0.6
H12 -0.1194 0.2898 0.1786 0.0065 -0.0053 -0.0186 -1419 -490 1010 12.7
H13 -0.3369 0.1870 -0.0200 0.0059 0.0025 0.0000 890 1111 -47 -4.0
H14 -0.2183 0.2955 -0.0531 -0.0088 -0.0021 -0.0044 2957 11089 -8789 5.3
H15 -0.3031 -0.0236 -0.0520 -0.0046 0.0060 0.0050 1754 -134 341 3.6
H16 -0.0134 -0.0965 0.1831 -0.0112 -0.0116 0.0093 2886 1019 -2203 32.3
H17 0.2620 -0.0723 0.2084 0.0187 0.0126 -0.0030 -2611 -586 -2235 24.8
H18 0.3843 -0.1046 0.0288 -0.0135 0.0040 0.0093 4806 -54 1014 27.8
H19 0.3151 -0.1438 -0.2169 0.0079 -0.0109 -0.0075 -1695 1535 2968 26.2
H20 0.0434 -0.1376 -0.2568 -0.0173 -0.0044 -0.0114 2195 589 3097 37.9

Sum of the work: 1037.3 kJ/mol. Energy above the relaxed shape: 990.1 kJ/mol

# O[C@H](C[C@H]1CO1)[C@@H](O)c1ccc(C(F)(F)F)cc1

atom x y z dx dy dz Fx Fy Fz work
O1 0.2300 -0.0727 0.2244 0.0000 0.0000 0.0000 -86 129 -22 0.0
C2 0.1183 -0.0648 0.1370 0.0000 0.0000 0.0000 364 -461 -737 0.0
C3 0.1557 -0.1085 -0.0040 0.0000 0.0000 0.0000 138 -387 -29 0.0
C4 0.1896 -0.2546 -0.0082 0.0000 0.0000 0.0000 33 -7 -76 0.0
C5 0.3094 -0.3044 -0.0750 0.0000 0.0000 0.0000 3 -1 -6 0.0
O6 0.3059 -0.2936 0.0679 0.0000 0.0000 0.0000 -5 9 3 0.0
C7 0.0761 0.0797 0.1346 0.0026 -0.0018 -0.0105 -1060 508 4822 27.2
O8 0.1795 0.1663 0.1067 0.0000 0.0000 0.0000 685 402 -908 0.0
C9 -0.0468 0.1083 0.0592 0.0000 0.0000 0.0000 -171 53 -1088 0.0
C10 -0.1707 0.0566 0.0971 0.0000 0.0000 0.0000 65 -26 84 0.0
C11 -0.2826 0.0754 0.0173 0.0000 0.0000 0.0000 24 23 44 0.0
C12 -0.2711 0.1471 -0.1014 0.0000 0.0000 0.0000 21 8 -24 0.0
C13 -0.3932 0.1713 -0.1847 0.0000 0.0000 0.0000 -17 31 -7 0.0
F14 -0.4631 0.2772 -0.1409 0.0000 0.0000 0.0000 16 -21 -3 0.0
F15 -0.3630 0.1953 -0.3128 0.0000 0.0000 0.0000 10 -2 -1 0.0
F16 -0.4767 0.0667 -0.1824 0.0000 0.0000 0.0000 -4 -10 3 0.0
C17 -0.1485 0.2001 -0.1395 0.0000 0.0000 0.0000 -18 76 -1 0.0
C18 -0.0366 0.1806 -0.0593 0.0000 0.0000 0.0000 -236 77 -142 0.0
H19 0.2841 -0.1478 0.1971 0.0000 0.0000 0.0000 -33 18 -15 0.0
H20 0.0367 -0.1276 0.1744 0.0000 0.0000 0.0000 -41 153 -4 0.0
H21 0.2404 -0.0490 -0.0382 0.0000 0.0000 0.0000 4 -4 5 0.0
H22 0.0720 -0.0899 -0.0716 0.0000 0.0000 0.0000 -22 3 5 0.0
H23 0.1067 -0.3234 0.0046 0.0000 0.0000 0.0000 -1 0 -1 0.0
H24 0.3122 -0.4060 -0.1119 0.0000 0.0000 0.0000 8 -7 0 0.0
H25 0.3748 -0.2336 -0.1242 0.0000 0.0000 0.0000 -7 -11 5 0.0
H26 0.0469 0.1001 0.2498 0.0000 0.0000 0.0000 368 -443 -1932 0.0
H27 0.2562 0.1346 0.1555 0.0000 0.0000 0.0000 -73 -72 24 0.0
H28 -0.1801 0.0019 0.1900 0.0000 0.0000 0.0000 15 -22 15 0.0
H29 -0.3783 0.0350 0.0470 0.0000 0.0000 0.0000 25 6 3 0.0
H30 -0.1403 0.2561 -0.2315 0.0000 0.0000 0.0000 -5 3 -10 0.0
H31 0.0591 0.2217 -0.0878 0.0000 0.0000 0.0000 0 -22 -10 0.0

Sum of the work: 27.2 kJ/mol. Energy above the relaxed shape: 29.1 kJ/mol

# FCC(F)(F)F

atom x y z dx dy dz Fx Fy Fz work
F1 -0.0599 0.1100 0.1305 0.0065 0.0067 0.0029 214 -993 -1556 4.9
C2 0.0256 0.0637 0.0241 -0.0008 -0.0025 -0.0099 2473 -965 5764 28.3
C3 -0.0193 -0.0634 -0.0413 0.0003 -0.0028 -0.0073 584 -45 2146 7.7
F4 -0.0379 -0.1623 0.0515 -0.0042 -0.0015 -0.0007 558 593 -1107 1.2
F5 0.0688 -0.0993 -0.1339 -0.0028 -0.0028 -0.0088 68 -379 235 0.6
F6 -0.1322 -0.0401 -0.0966 0.0037 0.0035 -0.0001 -2221 -158 -1376 4.3
H7 0.1269 0.0450 0.0910 0.0052 -0.0024 0.0084 -2113 380 -2363 15.9
H8 0.0300 0.1427 -0.0409 -0.0060 -0.0019 -0.0001 437 1566 -1745 2.7

Sum of the work: 65.6 kJ/mol. Energy above the relaxed shape: 68.7 kJ/mol